Electron affinities of radicals (computed, gas phase, 298.15 K, ±2 kJ/mol):

radical: anion | electron affinity (kJ/mol)
- CN(C)C#COC(=O)c1nnc2c(C([NH])=O)onc2c1[N+](=O)[O-]: CN(C)C#COC(=O)c1nnc2c(C([NH-])=O)onc2c1[N+](=O)[O-] | 407.0
- CO[CH]C(=O)NCN: CO[CH-]C(=O)NCN | 121.6
- COCC(=O)[N]CN: COCC(=O)[N-]CN | 290.2
- COCC(=O)NC[NH]: COCC(=O)NC[NH-] | 138.9
- CC([CH]C#N)[N+](=O)[O-]: CC([CH-]C#N)[N+](=O)[O-] | 233.8
- [CH2]C(=O)C1CN(C#N)CCO1: [CH2-]C(=O)C1CN(C#N)CCO1 | 227.1
- CC(=O)[C]1CN(C#N)CCO1: CC(=O)[C-]1CN(C#N)CCO1 | 191.4
- [CH2]C(=O)NCC(=O)Nc1cccc(CO)c1: [CH2-]C(=O)NCC(=O)Nc1cccc(CO)c1 | 236.1
- CC(=O)[N]CC(=O)Nc1cccc(CO)c1: CC(=O)[N-]CC(=O)Nc1cccc(CO)c1 | 345.1
- CC(=O)N[CH]C(=O)Nc1cccc(CO)c1: CC(=O)N[CH-]C(=O)Nc1cccc(CO)c1 | 185.1
- CC(=O)NCC(=O)[N]c1cccc(CO)c1: CC(=O)NCC(=O)[N-]c1cccc(CO)c1 | 314.1
- CC(=O)NCC(=O)Nc1cccc(C[O])c1: CC(=O)NCC(=O)Nc1cccc(C[O-])c1 | 230.8
- O=C(C[S])OP(=O)(O)O: O=C(C[S-])OP(=O)(O)O | 348.1
- [O]P(=O)(O)OC(=O)CS: O=C(CS)OP(=O)([O-])O | 485.5
- CCC[N]C(=O)c1cccc(O)c1: CCC[N-]C(=O)c1cccc(O)c1 | 286.1
- CCCNC(=O)c1cccc([O])c1: CCCNC(=O)c1cccc([O-])c1 | 248.6